Calculated electron affinities of radicals (gas phase, 298.15 K, ±2 kJ/mol)

radical: anion; electron affinity (kJ/mol)
[CH2]C(=O)C1CCC(C=O)C1: [CH2-]C(=O)C1CCC(C=O)C1; 213.2
CC(=O)[C]1CCC(C=O)C1: CC(=O)[C-]1CCC(C=O)C1; 166.4
CC(=O)C1CC[C](C=O)C1: CC(=O)C1CC[C-](C=O)C1; 180.1
[CH2]C(=O)C1CCC(Cl)C1: [CH2-]C(=O)C1CCC(Cl)C1; 208.8
CC(=O)[C]1CCC(Cl)C1: CC(=O)[C-]1CCC(Cl)C1; 166.4
[CH2]C(=O)C1CCC(N(C)C)C1: [CH2-]C(=O)C1CCC(N(C)C)C1; 190.2
CC(=O)[C]1CCC(N(C)C)C1: CC(=O)[C-]1CCC(N(C)C)C1; 142.8